**Enthalpies of isomers, calculated (gas phase, 298.15 K)**

C15H27N3O2S3Si (±0.3 kcal/mol):

isomer: enthalpy above the lowest of these (kcal/mol)
C[C@]12CCCS[C@H]1CCC[C@@]2([Si](C)(C)C)S(=O)(=O)Nc1cnsn1: 0.0
C[C@]12CCCS[C@@H]1CCC[C@]2([Si](C)(C)C)S(=O)(=O)Nc1cnsn1: 3.2
C[C@]12CCCS[C@@H]1CCC[C@@]2([Si](C)(C)C)S(=O)(=O)Nc1cnsn1: 1.5
C[C@]12CCCS[C@H]1CCC[C@]2([Si](C)(C)C)S(=O)(=O)Nc1cnsn1: 0.2

C10H5NO4 (±0.7 kcal/mol):

C#CC(=O)C(=O)c1ccc([N+](=O)[O-])cc1: 105.5
N#Cc1ccc(C(=O)C(=O)C(=O)O)cc1: 0.0

C14H15N (±0.2 kcal/mol):

C[C@H]1C=CCC[C@H]1c1ccc(C#N)cc1: 1.4
C[C@H]1C=CCC[C@@H]1c1ccc(C#N)cc1: 0.0

C7H12O2Si (±0.2 kcal/mol):

C=C[C@H]([SiH3])O/C=C\[C@@H]1CO1: 0.5
C=C[C@H]([SiH3])O/C=C/[C@@H]1CO1: 0.0
C=C[C@H]([SiH3])O/C=C/[C@H]1CO1: 1.1
C=C[C@H]([SiH3])O/C=C\[C@H]1CO1: 0.4

C7H9ClO2 (±0.2 kcal/mol):

O=C(/C=C/[C@H]1CO1)CCCl: 0.0
O=C(/C=C\[C@H]1CO1)CCCl: 1.3

C8H13Cl (±0.19 kcal/mol):

C=C(C)[C@H]1CC[C@H](Cl)C1: 0.0
C=C(C)[C@H]1CC[C@@H](Cl)C1: 0.2

C14H20F3N3O3 (±0.3 kcal/mol):

C[C@H]1[C@H]2c3ncoc3N[C@H]2[C@@H](OC(F)(F)F)C[C@@]1(CO)N(C)C: 5.1
C[C@H]1[C@H]2c3ncoc3N[C@@H]2[C@H](OC(F)(F)F)C[C@]1(CO)N(C)C: 8.6
C[C@H]1[C@H]2c3ncoc3N[C@@H]2[C@H](OC(F)(F)F)C[C@@]1(CO)N(C)C: 7.2
C[C@H]1[C@H]2c3ncoc3N[C@H]2[C@H](OC(F)(F)F)C[C@]1(CO)N(C)C: 0.0

C4H11NO (±0.3 kcal/mol):

COCN(C)C: 15.8
CCNCCO: 2.3
CCCOCN: 1.3
CCNCOC: 9.6
CCOCCN: 5.1
CCCNCO: 0.0